Enthalpies of isomers of C6H10FNO, computed (gas phase, 298.15 K, ±0.19 kcal/mol)

{"isomer": "C=C[C@H](N)O/C=C/CF", "delta_h_relative_to_the_lowest_isomer_listed_kcal_per_mol": 0.0}
{"isomer": "C=C[C@H](N)O/C=C\\CF", "delta_h_relative_to_the_lowest_isomer_listed_kcal_per_mol": 1.4}